Electron affinities of radicals, computed (gas phase, 298.15 K, ±2 kJ/mol)

radical	anion	electron affinity (kJ/mol)
[CH2]C(=O)NCOC(=O)NCC(C)(C)C	[CH2-]C(=O)NCOC(=O)NCC(C)(C)C	179
CC(C)CNC(=O)c1cccc([NH])c1	CC(C)CNC(=O)c1cccc([NH-])c1	188
CC(=O)Nc1cccc(C[CH]S(C)(=O)=O)c1	CC(=O)Nc1cccc(C[CH-]S(C)(=O)=O)c1	215
[CH2]C(=O)Nc1cccc(CCS(C)(=O)=O)c1	[CH2-]C(=O)Nc1cccc(CCS(C)(=O)=O)c1	226
COCNC(=O)N[CH]S(C)(=O)=O	COCNC(=O)N[CH-]S(C)(=O)=O	229
C#CCC(=O)C=CC(O)[CH]C#N	C#CCC(=O)C=CC(O)[CH-]C#N	230
[CH2]S(=O)(=O)CCc1cccc(NC(C)=O)c1	[CH2-]S(=O)(=O)CCc1cccc(NC(C)=O)c1	237
[CH2]S(=O)(=O)CNC(=O)NCOC	[CH2-]S(=O)(=O)CNC(=O)NCOC	250
[CH2]C(=O)CP(C)c1cc(O)nc(NC(=O)NC2CCCCCC2)n1	[CH2-]C(=O)CP(C)c1cc(O)nc(NC(=O)NC2CCCCCC2)n1	251
CC(=O)[CH]P(C)c1cc(O)nc(NC(=O)NC2CCCCCC2)n1	CC(=O)[CH-]P(C)c1cc(O)nc(NC(=O)NC2CCCCCC2)n1	269
CC(C)C[N]C(=O)c1cccc(N)c1	CC(C)C[N-]C(=O)c1cccc(N)c1	279
CC(=O)[N]COC(=O)NCC(C)(C)C	CC(=O)[N-]COC(=O)NCC(C)(C)C	285
C#C[CH]C(=O)C=CC(O)CC#N	C#C[CH-]C(=O)C=CC(O)CC#N	286
CC(=O)NCOC(=O)[N]CC(C)(C)C	CC(=O)NCOC(=O)[N-]CC(C)(C)C	298
CC(=O)[N]c1cccc(CCS(C)(=O)=O)c1	CC(=O)[N-]c1cccc(CCS(C)(=O)=O)c1	301
CC(=O)CP(C)c1cc(O)nc(NC(=O)[N]C2CCCCCC2)n1	CC(=O)CP(C)c1cc(O)nc(NC(=O)[N-]C2CCCCCC2)n1	302
C#CCC(=O)C=CC([O])CC#N	C#CCC(=O)C=CC([O-])CC#N	313
COC[N]C(=O)NCS(C)(=O)=O	COC[N-]C(=O)NCS(C)(=O)=O	320
CC(=O)CP(C)c1cc(O)nc([N]C(=O)NC2CCCCCC2)n1	CC(=O)CP(C)c1cc(O)nc([N-]C(=O)NC2CCCCCC2)n1	321
COCNC(=O)[N]CS(C)(=O)=O	COCNC(=O)[N-]CS(C)(=O)=O	346
[C]#CCC(=O)C=CC(O)CC#N	[C-]#CCC(=O)C=CC(O)CC#N	347
CC(=O)CP(C)c1cc([O])nc(NC(=O)NC2CCCCCC2)n1	CC(=O)CP(C)c1cc([O-])nc(NC(=O)NC2CCCCCC2)n1	386